# Computed geometry and vibrations (isolated molecules, Å, at the energy minimum)

## CC(=O)OCNc1cccc(C)c1, C10H13NO2

26
CC(=O)OCNc1cccc(C)c1
C 1.7688 -2.8514 2.2835
C 0.6585 -1.8602 2.4541
O 0.6476 -0.9541 3.2516
O -0.3439 -2.0958 1.5905
C -1.4372 -1.1381 1.6682
N -1.1148 0.1577 1.2145
C -0.7633 0.4025 -0.1177
C -0.9382 -0.5442 -1.1278
C -0.6151 -0.2138 -2.4394
C -0.1068 1.0373 -2.7593
C 0.0868 1.9871 -1.7553
C 0.6156 3.3555 -2.0827
C -0.2446 1.6581 -0.4468
H 2.5286 -2.6773 3.0364
H 1.3776 -3.8628 2.3646
H 2.1961 -2.7410 1.2886
H -2.2099 -1.5858 1.0525
H -1.7598 -1.0795 2.7028
H -0.5907 0.6941 1.8860
H -1.2947 -1.5375 -0.9001
H -0.7480 -0.9543 -3.2160
H 0.1497 1.2766 -3.7824
H 1.2007 3.7586 -1.2578
H -0.2024 4.0498 -2.2792
H 1.2465 3.3276 -2.9691
H -0.1067 2.3908 0.3401

Harmonic vibrations (cm^-1): 27, 34, 43, 56, 90, 126, 178, 206, 229, 276, 352, 382, 441, 451, 507, 527, 548, 584, 612, 638, 701, 711, 750, 783, 852, 868, 886, 925, 959, 982, 1013, 1020, 1035, 1063, 1074, 1086, 1124, 1183, 1192, 1216, 1273, 1298, 1324, 1350, 1358, 1405, 1417, 1436, 1451, 1480, 1488, 1497, 1500, 1506, 1536, 1556, 1643, 1663, 1787, 3039, 3066, 3106, 3109, 3128, 3142, 3158, 3170, 3178, 3182, 3193, 3211, 3611
Zero-point energy: 135.8 kcal/mol
Entropy at 298.15 K (vibrations below 60 cm^-1 counted as 60): 481.5 J/(mol K)
Rotational constants (GHz): 1.579, 0.406, 0.389

## CC(=O)OCNc1cccc(CN)c1, C10H14N2O2

28
CC(=O)OCNc1cccc(CN)c1
C 3.1201 -0.3616 -3.1352
C 2.9879 -0.7332 -1.6901
O 3.6496 -0.2789 -0.7889
O 2.0142 -1.6418 -1.5049
C 1.7987 -2.0096 -0.1144
N 1.2389 -0.9891 0.6829
C -0.0455 -0.4911 0.4434
C -0.9358 -1.1003 -0.4421
C -2.2193 -0.5844 -0.5935
C -2.6269 0.5377 0.1135
C -1.7409 1.1622 0.9932
C -2.1865 2.3406 1.8224
N -2.8264 1.9871 3.0922
C -0.4613 0.6443 1.1463
H 2.2330 0.1915 -3.4394
H 4.0016 0.2543 -3.2712
H 3.1793 -1.2569 -3.7488
H 2.7546 -2.3018 0.3085
H 1.1325 -2.8634 -0.1774
H 1.9087 -0.2940 0.9682
H -0.6322 -1.9520 -1.0321
H -2.8974 -1.0599 -1.2886
H -3.6237 0.9371 -0.0225
H -2.8934 2.9429 1.2518
H -1.3305 2.9771 2.0468
H -2.1946 1.4146 3.6384
H -3.6364 1.4074 2.9100
H 0.2314 1.1213 1.8314

Harmonic vibrations (cm^-1): 25, 34, 45, 63, 91, 120, 140, 176, 214, 245, 294, 325, 354, 386, 448, 460, 505, 531, 564, 610, 628, 650, 710, 714, 749, 796, 852, 873, 884, 890, 899, 957, 961, 984, 1012, 1035, 1074, 1085, 1098, 1112, 1157, 1182, 1193, 1214, 1271, 1302, 1324, 1349, 1359, 1372, 1392, 1406, 1436, 1462, 1481, 1488, 1499, 1506, 1532, 1553, 1642, 1659, 1667, 1788, 3052, 3065, 3100, 3109, 3142, 3151, 3170, 3173, 3182, 3191, 3211, 3490, 3573, 3612
Zero-point energy: 147.3 kcal/mol
Entropy at 298.15 K (vibrations below 60 cm^-1 counted as 60): 501.0 J/(mol K)
Rotational constants (GHz): 1.459, 0.315, 0.299

## CC(=O)OCNc1cccc(CO)c1, C10H13NO3

27
CC(=O)OCNc1cccc(CO)c1
C 2.3198 -1.3492 -2.9062
C 1.6346 -2.0424 -1.7686
O 2.1516 -2.8355 -1.0198
O 0.3497 -1.6605 -1.6669
C -0.3639 -2.2529 -0.5477
N 0.0537 -1.7930 0.7201
C -0.0880 -0.4534 1.0946
C 0.5295 -0.0248 2.2770
C 0.3837 1.2811 2.7091
C -0.3852 2.1855 1.9782
C -0.9937 1.7723 0.8001
C -1.8077 2.7348 -0.0232
O -3.0862 2.2222 -0.3720
C -0.8398 0.4574 0.3562
H 1.7617 -1.5042 -3.8263
H 3.3300 -1.7289 -3.0057
H 2.3408 -0.2791 -2.7088
H -1.3989 -1.9888 -0.7370
H -0.2292 -3.3289 -0.5919
H 0.9084 -2.2218 1.0349
H 1.1118 -0.7306 2.8551
H 0.8615 1.5942 3.6268
H -0.5051 3.2042 2.3213
H -1.3129 2.9329 -0.9732
H -1.8986 3.6846 0.5103
H -3.5226 1.9550 0.4395
H -1.3049 0.1696 -0.5759

Harmonic vibrations (cm^-1): 25, 35, 42, 55, 90, 122, 130, 180, 225, 262, 303, 338, 358, 409, 445, 454, 507, 534, 570, 611, 626, 643, 706, 714, 744, 800, 851, 881, 893, 940, 965, 984, 1001, 1012, 1036, 1059, 1074, 1103, 1112, 1173, 1185, 1206, 1217, 1268, 1301, 1318, 1337, 1359, 1380, 1405, 1424, 1436, 1479, 1481, 1487, 1506, 1514, 1517, 1557, 1645, 1660, 1788, 3027, 3066, 3092, 3109, 3142, 3171, 3174, 3182, 3182, 3200, 3202, 3611, 3835
Zero-point energy: 139.4 kcal/mol
Entropy at 298.15 K (vibrations below 60 cm^-1 counted as 60): 499.1 J/(mol K)
Rotational constants (GHz): 1.058, 0.392, 0.337